**Calculated enthalpies of homolysis of FC1CC(S)(Cl)CCS1 (gas phase, 298.15 K, ±0.02 eV)**

bond: radicals formed | enthalpy of homolysis (eV)
C-F: fluorine atom, [F] + SC1(Cl)C[CH]SCC1 | 4.568
C-H: FC1[CH]C(S)(Cl)CCS1 + hydrogen atom, [H] | 4.314
C-H: FC1CC(S)(Cl)[CH]CS1 + hydrogen atom, [H] | 4.312
C-H: F[C]1CC(S)(Cl)CCS1 + hydrogen atom, [H] | 4.137
C-H: FC1CC(S)(Cl)C[CH]S1 + hydrogen atom, [H] | 4.111
S-H: FC1CC([S])(Cl)CCS1 + hydrogen atom, [H] | 3.788
C-Cl: FC1C[C](S)CCS1 + chlorine atom, [Cl] | 3.303
C-S: FC1C[C](Cl)CCS1 + sulfanyl radical, [SH] | 2.983